Calculated bond strengths (gas phase, 298.15 K, ±1.8 kJ/mol):

NC(CS)[N+](=O)[O-]:

bond	radicals formed	bond dissociation enthalpy (kJ/mol)
N-H	[NH]C(CS)[N+](=O)[O-] + [H]	439.6
C-H	NC([CH]S)[N+](=O)[O-] + [H]	397.2
C-N	[NH2] + O=[N+]([O-])[CH]CS	369.1
S-H	NC(C[S])[N+](=O)[O-] + [H]	368.3
C-H	N[C](CS)[N+](=O)[O-] + [H]	349.5
C-S	[CH2]C(N)[N+](=O)[O-] + [SH]	318.7
C-C	N[CH][N+](=O)[O-] + [CH2]S	296.8
C-N	N[CH]CS + O=[N+][O-]	243.1

NC1CC(=O)N(O)C1:

bond	radicals formed	bond dissociation enthalpy (kJ/mol)
N-H	[NH]C1CC(=O)N(O)C1 + [H]	422.3
C-H	NC1[CH]C(=O)N(O)C1 + [H]	397.1
C-H	NC1[CH]N(O)C(=O)C1 + [H]	389.7
C-H	N[C]1CC(=O)N(O)C1 + [H]	384.0
C-N	[NH2] + O=C1C[CH]CN1O	357.3
O-H	NC1CC(=O)N([O])C1 + [H]	335.0
N-O	NC1C[N]C(=O)C1 + [OH]	290.0

C#CC=CN(C)C:

bond	radicals formed	bond dissociation enthalpy (kJ/mol)
C-C	[C]#C + [CH]=CN(C)C	589.2
C-H	[C]#CC=CN(C)C + [H]	494.9
C-H	C#CC=[C]N(C)C + [H]	445.6
C-H	C#C[C]=CN(C)C + [H]	429.5
C-N	[CH]=CC#C + C[N]C	416.5
C-H	C#CC=CN([CH2])C + [H]	379.2
C-N	C#CC=C[N]C + [CH3]	272.0

NCSCF:

bond	radicals formed	bond dissociation enthalpy (kJ/mol)
C-F	[CH2]SCN + [F]	439.2
N-H	[NH]CSCF + [H]	424.9
C-H	NCS[CH]F + [H]	401.1
C-H	N[CH]SCF + [H]	377.4
C-N	[NH2] + [CH2]SCF	342.5
C-S	NC[S] + [CH2]F	317.8
C-S	[CH2]N + FC[S]	288.3